## Calculated electron affinities of radicals (gas phase, 298.15 K, from a machine-learned potential, ±0.02 eV)

radical                         anion                           electron affinity (eV)
[CH2]C(=O)C1CCCc2ocnc21         [CH2-]C(=O)C1CCCc2ocnc21        1.961
CC(=O)[C]1CCCc2ocnc21           CC(=O)[C-]1CCCc2ocnc21          1.667
O=C1[CH]C(CCl)C(=O)N1           O=C1[CH-]C(CCl)C(=O)N1          2.390
O=C1CC(CCl)C(=O)[N]1            O=C1CC(CCl)C(=O)[N-]1           4.365
C=CC1=C[N]c2cc(Cc3ccccc3)ccc21  C=Cc1c[n-]c2cc(Cc3ccccc3)ccc12  2.511
COc1ccc(C([CH]C(C)=O)=NO)cc1    COc1ccc(C([CH-]C(C)=O)=NO)cc1   2.331
[CH2]C(=O)CC(=NO)c1ccc(OC)cc1   [CH2-]C(=O)CC(=NO)c1ccc(OC)cc1  2.094
COc1ccc(C(CC(C)=O)=N[O])cc1     COc1ccc(C(CC(C)=O)=N[O-])cc1    2.279